A distorted molecule, calculated positions (Å) and forces (eV/Å, ±0.009). Atoms in the order of the SMILES, hydrogens last

C[C@@H](O)[C@@H](O)CP(C)C

Energy above the relaxed shape: 7.975 eV

atom x y z Fx Fy Fz
C1 -2.380 -0.903 -1.124 -6.799 -4.888 16.438
C2 -2.243 0.332 -0.229 -1.101 1.358 -0.755
O3 -2.778 0.111 1.074 1.781 3.960 2.111
C4 -0.788 0.759 -0.135 -0.340 0.944 -2.781
O5 -0.974 1.967 0.655 6.025 0.544 0.549
C6 0.205 -0.334 0.445 -0.483 5.174 -0.819
P7 1.809 0.654 0.557 0.495 -4.453 -0.584
C8 2.747 -1.175 1.430 3.314 9.832 3.231
C9 2.273 0.140 -1.173 4.370 7.197 -0.071
H10 -3.524 -1.153 -1.112 2.205 0.138 -0.180
H11 -2.136 -0.585 -1.885 5.033 4.188 -14.005
H12 -1.832 -1.616 -0.438 -0.437 -0.099 -2.013
H13 -2.767 1.220 -0.769 0.571 -1.235 1.029
H14 -2.331 1.176 1.764 -1.633 -4.351 -3.203
H15 -0.451 1.119 -1.264 -0.658 -0.965 2.598
H16 0.113 2.290 0.817 -4.472 -1.037 -0.358
H17 -0.173 -0.323 1.411 -0.621 -1.460 2.006
H18 0.225 -1.178 -0.189 0.124 -1.035 -0.117
H19 2.387 -1.823 0.848 -2.013 -5.155 -4.730
H20 3.785 -0.617 1.334 -1.900 -2.319 0.486
H21 2.201 -1.044 2.341 0.457 -0.378 0.835
H22 1.901 0.968 -1.889 0.238 -1.725 0.810
H23 2.291 -0.782 -1.535 -1.177 -4.183 -1.160
H24 3.521 0.326 -1.319 -2.980 -0.050 0.681